**Conformers, calculated (isolated molecules, atoms numbered as in the SMILES, hydrogens last, from a machine-learned potential, ±0.004 eV)**

**CC(=O)NC/C=C/C(=O)CF**

conformer: shape | energy above the lowest (eV)
1: C1-C2-N4-C5 176°; C2-N4-C5-C6 -95°; N4-C5-C6-C7 6°; C6-C7-C8-O9 2°; C7-C8-C10-F11 -2° | 0.000
2: C1-C2-N4-C5 -179°; C2-N4-C5-C6 96°; N4-C5-C6-C7 -5°; C6-C7-C8-O9 0°; C7-C8-C10-F11 9° | 0.004
3: C1-C2-N4-C5 177°; C2-N4-C5-C6 -106°; N4-C5-C6-C7 -125°; C6-C7-C8-O9 -4°; C7-C8-C10-F11 4° | 0.027
4: C1-C2-N4-C5 -180°; C2-N4-C5-C6 115°; N4-C5-C6-C7 124°; C6-C7-C8-O9 1°; C7-C8-C10-F11 -4° | 0.027
5: C1-C2-N4-C5 -176°; C2-N4-C5-C6 93°; N4-C5-C6-C7 -4°; C6-C7-C8-O9 170°; C7-C8-C10-F11 -39° | 0.052

**CC(=O)NC/C=C\C(=O)CF**

1: C1-C2-N4-C5 176°; C2-N4-C5-C6 -75°; N4-C5-C6-C7 -76°; C6-C7-C8-O9 16°; C7-C8-C10-F11 0° | 0.000
2: C1-C2-N4-C5 -173°; C2-N4-C5-C6 72°; N4-C5-C6-C7 74°; C6-C7-C8-O9 -14°; C7-C8-C10-F11 180°; hydrogen bond N4-H···O9 2.29 Å | 0.052
3: C1-C2-N4-C5 178°; C2-N4-C5-C6 -75°; N4-C5-C6-C7 106°; C6-C7-C8-O9 46°; C7-C8-C10-F11 -16° | 0.075

**CC(=O)NC/C=C/C(=O)CN**

1: C1-C2-N4-C5 -179°; C2-N4-C5-C6 -93°; N4-C5-C6-C7 7°; C6-C7-C8-O9 4°; C7-C8-C10-N11 180° | 0.000
2: C1-C2-N4-C5 -175°; C2-N4-C5-C6 79°; N4-C5-C6-C7 122°; C6-C7-C8-O9 179°; C7-C8-C10-N11 178° | 0.003
3: C1-C2-N4-C5 -178°; C2-N4-C5-C6 95°; N4-C5-C6-C7 0°; C6-C7-C8-O9 -176°; C7-C8-C10-N11 180° | 0.016
4: C1-C2-N4-C5 179°; C2-N4-C5-C6 -120°; N4-C5-C6-C7 -123°; C6-C7-C8-O9 -2°; C7-C8-C10-N11 180° | 0.024
5: C1-C2-N4-C5 179°; C2-N4-C5-C6 -82°; N4-C5-C6-C7 118°; C6-C7-C8-O9 -177°; C7-C8-C10-N11 177° | 0.058

**CC(=O)NC/C=C/C(=O)CN(C)C**

1: C1-C2-N4-C5 -176°; C2-N4-C5-C6 113°; N4-C5-C6-C7 124°; C6-C7-C8-O9 4°; C7-C8-C10-N11 40° | 0.000
2: C1-C2-N4-C5 178°; C2-N4-C5-C6 -103°; N4-C5-C6-C7 4°; C6-C7-C8-O9 179°; C7-C8-C10-N11 60° | 0.000
3: C1-C2-N4-C5 174°; C2-N4-C5-C6 -92°; N4-C5-C6-C7 -122°; C6-C7-C8-O9 2°; C7-C8-C10-N11 43° | 0.007
4: C1-C2-N4-C5 -175°; C2-N4-C5-C6 84°; N4-C5-C6-C7 120°; C6-C7-C8-O9 176°; C7-C8-C10-N11 -57° | 0.008
5: C1-C2-N4-C5 173°; C2-N4-C5-C6 -80°; N4-C5-C6-C7 113°; C6-C7-C8-O9 1°; C7-C8-C10-N11 46° | 0.019

**CC(=O)NC/C=C/C(=O)CO**

1: C1-C2-N4-C5 178°; C2-N4-C5-C6 93°; N4-C5-C6-C7 -6°; C6-C7-C8-O9 -4°; C7-C8-C10-O11 180°; hydrogen bond O11-H···O9 2.02 Å | 0.000
2: C1-C2-N4-C5 -179°; C2-N4-C5-C6 98°; N4-C5-C6-C7 -3°; C6-C7-C8-O9 -177°; C7-C8-C10-O11 -179°; hydrogen bond O11-H···O9 1.98 Å | 0.010
3: C1-C2-N4-C5 -175°; C2-N4-C5-C6 79°; N4-C5-C6-C7 -102°; C6-C7-C8-O9 4°; C7-C8-C10-O11 179°; hydrogen bond O11-H···O9 2.02 Å | 0.021
4: C1-C2-N4-C5 177°; C2-N4-C5-C6 -112°; N4-C5-C6-C7 -126°; C6-C7-C8-O9 -3°; C7-C8-C10-O11 -180°; hydrogen bond O11-H···O9 2.02 Å | 0.027
5: C1-C2-N4-C5 -178°; C2-N4-C5-C6 -118°; N4-C5-C6-C7 -124°; C6-C7-C8-O9 -2°; C7-C8-C10-O11 -179°; hydrogen bond O11-H···O9 2.02 Å | 0.029

**CC(=O)NC/C=C\C(=O)CO**

1: C1-C2-N4-C5 176°; C2-N4-C5-C6 -74°; N4-C5-C6-C7 -74°; C6-C7-C8-O9 13°; C7-C8-C10-O11 -180°; hydrogen bond O11-H···O9 2.01 Å | 0.000
2: C1-C2-N4-C5 -175°; C2-N4-C5-C6 72°; N4-C5-C6-C7 73°; C6-C7-C8-O9 -12°; C7-C8-C10-O11 -179°; hydrogen bond N4-H···O9 2.29 Å; hydrogen bond O11-H···O9 2.01 Å | 0.000
3: C1-C2-N4-C5 -174°; C2-N4-C5-C6 72°; N4-C5-C6-C7 74°; C6-C7-C8-O9 -12°; C7-C8-C10-O11 -180°; hydrogen bond N4-H···O9 2.30 Å; hydrogen bond O11-H···O9 2.01 Å | 0.011